Geometry, computed (isolated molecules, Å, at the energy minimum):

O=C[C@@H](/C=C\C(=O)O)c1ccco1, C9H8O4

Rotational constants (GHz): 1.052, 0.607, 0.441

21
C9H8O4
O -1.6190 -2.8539 0.8305
C -1.7178 -1.6537 0.8366
C -0.5595 -0.6993 0.6127
C 0.7069 -1.4349 0.2785
C 1.9497 -1.0432 0.5794
C 2.2731 0.1890 1.3208
O 1.4958 1.0236 1.7218
O 3.6027 0.2978 1.5169
C -0.9236 0.2865 -0.4458
C -0.9116 1.6410 -0.5027
C -1.3492 1.9884 -1.8218
C -1.5910 0.8183 -2.4590
O -1.3390 -0.2362 -1.6370
H -2.6878 -1.1589 1.0151
H -0.4323 -0.1222 1.5299
H 0.5772 -2.3618 -0.2650
H 2.7941 -1.6450 0.2779
H 3.7362 1.1225 2.0006
H -0.6060 2.2969 0.2927
H -1.4655 2.9738 -2.2358
H -1.9334 0.5711 -3.4464

O=C[C@@H](/C=C\C(F)(F)F)B(O)O, C5H6BF3O3

Rotational constants (GHz): 1.358, 0.700, 0.605

18
C5H6BF3O3
O 1.4749 2.3203 -0.1780
C 1.0075 1.4081 0.4664
C 1.0950 -0.0348 0.0291
C 0.3905 -0.9943 0.9393
C -0.8822 -0.9660 1.3390
C -1.9250 0.0131 0.9206
F -3.0609 -0.6131 0.6011
F -1.5674 0.7498 -0.1425
F -2.2217 0.8762 1.9050
B 0.7298 -0.1913 -1.5249
O 0.9849 0.7924 -2.4135
O 0.2054 -1.3758 -1.9281
H 0.5020 1.6065 1.4252
H 2.1679 -0.2602 0.0597
H 0.9859 -1.8103 1.3272
H -1.2551 -1.7175 2.0198
H 1.3275 1.5815 -1.9714
H 0.0410 -1.3845 -2.8740

O=C[C@@H](/C=C\C(F)(F)F)C1CCC1, C9H11F3O

Rotational constants (GHz): 1.251, 0.472, 0.394

24
C9H11F3O
O 1.0504 -0.2663 -2.7882
C 1.1804 0.4509 -1.8285
C 0.3690 0.3112 -0.5494
C -0.5291 1.5114 -0.4474
C -0.3637 2.5788 0.3326
C 0.7883 2.7519 1.2720
F 0.7722 3.9697 1.8187
F 1.9763 2.6074 0.6618
F 0.7689 1.8652 2.2786
C -0.4339 -0.9728 -0.5245
C 0.3168 -2.3162 -0.4096
C -0.8220 -2.8145 0.5074
C -1.1915 -1.3377 0.7716
H 1.9067 1.2821 -1.8318
H 1.0861 0.3163 0.2759
H -1.3987 1.4922 -1.0951
H -1.0746 3.3913 0.3329
H -1.1072 -1.0011 -1.3829
H 0.5232 -2.8566 -1.3290
H 1.2447 -2.1924 0.1513
H -1.5971 -3.3180 -0.0677
H -0.5556 -3.4307 1.3622
H -2.2438 -1.0713 0.8433
H -0.6658 -0.9511 1.6459

O=C[C@@H](/C=C/C(F)(F)F)CCO, C7H9F3O2

Rotational constants (GHz): 1.117, 0.539, 0.408

21
C7H9F3O2
O 0.2098 2.9465 1.2906
C 0.7402 2.4149 0.3476
C 0.5392 0.9740 -0.0556
C -0.3141 0.2373 0.9225
C 0.0090 -0.9562 1.4092
C -0.8623 -1.7100 2.3529
F -1.2080 -2.9018 1.8378
F -0.2292 -1.9624 3.5062
F -1.9919 -1.0667 2.6505
C -0.0607 0.9573 -1.4734
C -0.1058 -0.4332 -2.0674
O 1.2231 -0.9378 -2.0761
H 1.4152 2.9862 -0.3161
H 1.5283 0.5132 -0.1212
H -1.2409 0.7095 1.2228
H 0.9286 -1.4597 1.1418
H -1.0720 1.3692 -1.4515
H 0.5430 1.5974 -2.1200
H -0.5073 -0.3797 -3.0820
H -0.7567 -1.0775 -1.4714
H 1.2124 -1.8207 -2.4472

O=C[C@@H](/C=C\C(F)(F)F)Oc1ccccc1, C11H9F3O2

Rotational constants (GHz): 0.982, 0.294, 0.242

25
C11H9F3O2
O -3.6801 -0.4976 -0.7106
C -2.9167 0.0247 0.0538
C -1.3962 -0.0931 -0.0555
C -0.9423 -0.1057 -1.4841
C -0.9125 -1.1230 -2.3407
C -1.2490 -2.5498 -2.0641
F -1.6417 -2.7819 -0.8080
F -0.1770 -3.3285 -2.2860
F -2.2161 -2.9832 -2.8749
O -0.8975 1.0388 0.6296
C 0.4298 1.0444 0.9727
C 1.3105 -0.0014 0.7204
C 2.6392 0.1182 1.1296
C 3.0867 1.2606 1.7740
C 2.1926 2.3028 2.0153
C 0.8701 2.1991 1.6183
H -3.2505 0.6200 0.9194
H -1.1230 -1.0086 0.4745
H -0.6518 0.8710 -1.8524
H -0.5995 -0.9567 -3.3619
H 0.9934 -0.8964 0.2080
H 3.3223 -0.6954 0.9307
H 4.1184 1.3450 2.0813
H 2.5283 3.2012 2.5135
H 0.1625 2.9957 1.7971

O=C[C@@H](/C=C\C(F)(F)F)c1ccc(Cl)cc1, C11H8ClF3O

Rotational constants (GHz): 0.803, 0.232, 0.195

24
C11H8ClF3O
O -1.2421 -3.0426 -0.1724
C -0.3332 -2.3528 -0.5597
C -0.3851 -0.8378 -0.6456
C -1.7741 -0.3284 -0.4017
C -2.4319 0.5517 -1.1529
C -1.8749 1.1665 -2.3978
F -1.6133 0.2581 -3.3512
F -0.7215 1.8208 -2.1766
F -2.7328 2.0466 -2.9168
C 0.5900 -0.2771 0.3757
C 1.5457 0.6643 0.0016
C 2.4270 1.1920 0.9373
C 2.3458 0.7695 2.2571
Cl 3.4402 1.4206 3.4275
C 1.4024 -0.1695 2.6530
C 0.5284 -0.6896 1.7071
H 0.6352 -2.7942 -0.8513
H -0.0287 -0.5624 -1.6387
H -2.2676 -0.7200 0.4780
H -3.4280 0.8766 -0.8934
H 1.5960 0.9979 -1.0259
H 3.1681 1.9229 0.6503
H 1.3586 -0.4872 3.6838
H -0.2044 -1.4258 2.0128